Geometry (calculated, isolated molecules, Å, at the energy minimum):

O=C(O)C(F)C(=O)O, C3H3FO4

11
C3H3FO4
F 0.36 -1.53 1.14
O -1.64 -1.88 -0.56
C -0.95 -0.92 -0.74
O 0.72 0.92 1.79
O 0.43 1.66 -0.30
H 1.18 -0.91 -0.57
H 0.81 1.87 1.95
O -1.17 -0.03 -1.71
C 0.34 -0.69 0.08
C 0.49 0.76 0.50
H -0.58 0.74 -1.58

Rotational constants (GHz): 3.142, 1.858, 1.252

O=[N+]([O-])[C@@H]1CN([N+](=O)[O-])CCO1, C4H7N3O5

19
C4H7N3O5
H 2.01 -0.03 -0.64
H -1.75 -0.85 0.34
H 1.21 -2.31 -1.05
H -1.14 1.47 0.76
O -3.29 0.66 -0.76
C 1.49 -0.56 0.17
O 0.70 2.34 1.91
O 2.44 1.05 1.99
N -2.31 0.24 -1.35
C -1.23 -0.31 -0.45
O -0.42 -1.13 -1.21
H 0.20 -2.26 0.41
O -2.11 0.25 -2.55
C 0.63 -1.66 -0.40
C -0.48 0.89 0.12
H -0.11 1.51 -0.70
N 1.31 1.32 1.64
H 2.23 -0.98 0.85
N 0.62 0.35 0.91

Rotational constants (GHz): 1.804, 0.619, 0.492

CS(=O)(=O)CNS(=O)(=O)c1cccc(C(N)=O)c1, C9H12N2O5S2

30
C9H12N2O5S2
H -2.73 -2.15 1.40
O 2.37 -1.65 -2.14
C -1.03 2.00 0.00
O 0.79 3.83 0.26
C -0.68 -1.58 1.20
H 0.57 -0.67 4.13
S 0.68 2.40 0.16
C -2.20 -1.80 -0.67
H 0.80 0.03 2.57
H -1.48 2.29 0.95
H -3.19 -2.03 -1.05
O 0.73 -0.19 -3.33
H -1.45 2.59 -0.81
N 0.48 -0.75 3.14
C 0.07 -1.16 -1.04
O -1.15 -2.30 3.41
N 2.06 0.65 -1.44
H 2.23 2.72 -1.51
H -1.15 0.94 -0.17
C -1.19 -1.42 -1.55
C 0.34 -1.25 0.32
C -1.95 -1.88 0.70
H 2.75 0.43 -0.73
H 0.75 2.05 -2.22
H 1.33 -1.05 0.70
H -1.37 -1.33 -2.61
C 1.47 1.95 -1.41
S 1.36 -0.65 -2.14
O 1.26 1.57 1.18
C -0.48 -1.59 2.68

Rotational constants (GHz): 0.430, 0.331, 0.239

C=CCc1cc(CCl)[nH]n1, C7H9ClN2

19
C7H9ClN2
N -1.68 -0.59 0.62
H -0.63 1.96 -2.76
H 3.10 0.05 2.14
N -2.17 0.02 -0.49
C 1.74 -1.31 1.27
H -2.30 2.25 -2.23
H 1.63 -2.19 0.65
C -0.41 -0.22 0.66
H 0.89 1.03 -0.67
Cl -2.16 0.43 -3.69
C 2.96 -0.83 1.53
H -3.11 -0.18 -0.78
H -0.09 -1.40 2.37
C -1.23 0.73 -1.16
H 0.72 0.16 2.43
C 0.48 -0.68 1.78
C -1.53 1.49 -2.39
C -0.07 0.60 -0.44
H 3.85 -1.31 1.14

Rotational constants (GHz): 2.738, 0.496, 0.453